Reaction enthalpies from bond strengths (calculated, gas phase, 298.15 K, bond dissociation enthalpies in kJ/mol, from a machine-learned potential, ±1.9 kJ/mol):

CC(C)(Br)CCl + CCl (chloromethane) → CC(C)(C)Br + ClCCl (dichloromethane): ΔH 12.8 kJ/mol
  broken: C-C in CC(C)(Br)CCl 363.6, C-Cl in CCl (chloromethane) 349.7
  formed: C-C in CC(C)(C)Br 370.7, C-Cl in ClCCl (dichloromethane) 329.8